Reaction enthalpies from bond strengths, calculated (isolated molecules, 298.15 K, bond dissociation enthalpies in kJ/mol, ±2 kJ/mol)

SCC=CCc1ccccc1 + chloromethane (CCl) → methane (C) + SCC=CCc1ccc(Cl)cc1: ΔH -22.6 kJ/mol
  broken: H-C in SCC=CCc1ccccc1 472.5, C-Cl in chloromethane (CCl) 349.7
  formed: H-C in methane (C) 438.0, C-Cl in SCC=CCc1ccc(Cl)cc1 406.8